**Computed conformers (isolated molecules, atoms numbered as in the SMILES, hydrogens last, ±0.4 kJ/mol)**

O=S(=O)(Nc1ccc2ncnnc2c1)c1ccc2nc[nH]c2c1

conformer: shape | relative energy (kJ/mol)
- 1: O1-S2-N4-C5 171°; S2-N4-C5-C6 63°; O1-S2-C15-C16 -26° | 0.0
- 2: O1-S2-N4-C5 171°; S2-N4-C5-C6 66°; O1-S2-C15-C16 -25° | 0.0
- 3: O1-S2-N4-C5 168°; S2-N4-C5-C6 -146°; O1-S2-C15-C16 -32° | 0.2
- 4: O1-S2-N4-C5 -62°; S2-N4-C5-C6 -145°; O1-S2-C15-C16 -169° | 0.2
- 5: O1-S2-N4-C5 171°; S2-N4-C5-C6 62°; O1-S2-C15-C16 165° | 1.5

N[C@H](OCc1nc[nH]n1)OC(F)(F)F

- 1: H15-N1-C2-O3 -175°; N1-C2-O3-C4 77°; C2-O3-C4-C5 79°; O3-C4-C5-N6 -75°; N1-C2-O10-C11 -178° | 0.0
- 2: H15-N1-C2-O3 -164°; N1-C2-O3-C4 -39°; C2-O3-C4-C5 -62°; O3-C4-C5-N6 -76°; N1-C2-O10-C11 -156° | 1.7
- 3: H15-N1-C2-O3 180°; N1-C2-O3-C4 84°; C2-O3-C4-C5 78°; O3-C4-C5-N6 87°; N1-C2-O10-C11 -149° | 1.8
- 4: H15-N1-C2-O3 -31°; N1-C2-O3-C4 -52°; C2-O3-C4-C5 108°; O3-C4-C5-N6 -55°; N1-C2-O10-C11 -177°; hydrogen bond N1-H···N6 2.25 Å | 2.7
- 5: H15-N1-C2-O3 54°; N1-C2-O3-C4 174°; C2-O3-C4-C5 -172°; O3-C4-C5-N6 -83°; N1-C2-O10-C11 -102° | 6.2

OB(O)[C@H]1CC[C@H]2CCCS[C@H]2C1

- 1: H14-O1-B2-O3 -173°; O1-B2-O3-H15 2°; O1-B2-C4-C5 -161° | 0.0
- 2: H14-O1-B2-O3 -180°; O1-B2-O3-H15 -1°; O1-B2-C4-C5 -20° | 1.7
- 3: H14-O1-B2-O3 2°; O1-B2-O3-H15 -6°; O1-B2-C4-C5 11° | 10.9
- 4: H14-O1-B2-O3 -179°; O1-B2-O3-H15 -174°; O1-B2-C4-C5 25° | 11.7
- 5: H14-O1-B2-O3 -179°; O1-B2-O3-H15 179°; O1-B2-C4-C5 -36° | 12.0

OB(O)[C@H]1CC[C@H]2CCCS[C@@H]2C1

- 1: H14-O1-B2-O3 -179°; O1-B2-O3-H15 -1°; O1-B2-C4-C5 -153°; B2 on C4 axial; C8 on C7 equatorial; S11 on C12 equatorial; C6 on C7 equatorial; C13 on C12 equatorial | 0.0
- 2: H14-O1-B2-O3 1°; O1-B2-O3-H15 179°; O1-B2-C4-C5 -153°; B2 on C4 axial; C8 on C7 equatorial; S11 on C12 equatorial; C6 on C7 equatorial; C13 on C12 equatorial | 1.6
- 3: H14-O1-B2-O3 -1°; O1-B2-O3-H15 1°; O1-B2-C4-C5 28°; B2 on C4 axial; C8 on C7 equatorial; S11 on C12 equatorial; C6 on C7 equatorial; C13 on C12 equatorial | 12.3

OB(O)[C@H]1CC[C@@H]2CCCS[C@@H]2C1

- 1: H14-O1-B2-O3 180°; O1-B2-O3-H15 1°; O1-B2-C4-C5 10° | 0.0
- 2: H14-O1-B2-O3 1°; O1-B2-O3-H15 179°; O1-B2-C4-C5 -151° | 3.7
- 3: H14-O1-B2-O3 179°; O1-B2-O3-H15 -180°; O1-B2-C4-C5 174° | 7.7
- 4: H14-O1-B2-O3 179°; O1-B2-O3-H15 -180°; O1-B2-C4-C5 -119° | 9.2
- 5: H14-O1-B2-O3 -180°; O1-B2-O3-H15 180°; O1-B2-C4-C5 -150° | 12.9

O=C(Cc1ccc(CCCC2CC2)cc1)c1ccccc1

- 1: O1-C2-C3-C4 118°; C2-C3-C4-C5 132°; C6-C7-C8-C9 -106°; C7-C8-C9-C10 62°; C8-C9-C10-C11 -172° | 0.0
- 2: O1-C2-C3-C4 102°; C2-C3-C4-C5 -50°; C6-C7-C8-C9 -98°; C7-C8-C9-C10 180°; C8-C9-C10-C11 178° | 3.5
- 3: O1-C2-C3-C4 -105°; C2-C3-C4-C5 -128°; C6-C7-C8-C9 -84°; C7-C8-C9-C10 -179°; C8-C9-C10-C11 180° | 3.5
- 4: O1-C2-C3-C4 -105°; C2-C3-C4-C5 -135°; C6-C7-C8-C9 -99°; C7-C8-C9-C10 -178°; C8-C9-C10-C11 -65° | 4.8
- 5: O1-C2-C3-C4 -2°; C2-C3-C4-C5 -102°; C6-C7-C8-C9 104°; C7-C8-C9-C10 -63°; C8-C9-C10-C11 178° | 6.3